## Enthalpies of isomers, calculated (isolated molecules, 298.15 K, machine-learned potential, ±0.2 kcal/mol)

### C9H10FNO

isomer: relative enthalpy (kcal/mol)
OC/C=N\Cc1ccc(F)cc1: 6.9
OC/C=N/Cc1ccc(F)cc1: 0.0

### C11H10ClNO2

COC(=O)/N=C/C=C/c1ccc(Cl)cc1: 0.0
COC(=O)/N=C/C=C\c1ccc(Cl)cc1: 3.1
COC(=O)/N=C\C=C/c1ccc(Cl)cc1: 5.1
COC(=O)/N=C\C=C\c1ccc(Cl)cc1: 1.9